A relaxed molecule: computed positions (Å); atoms in the order of the SMILES, hydrogens last

C/C(=C/C(C)(C)C)[S@@](C)=O

atom x y z
C1 2.65 0.21 -0.81
C2 1.22 -0.09 -0.47
C3 0.61 0.38 0.63
C4 -0.79 0.14 1.17
C5 -1.88 0.46 0.13
C6 -0.93 -1.32 1.63
C7 -0.99 1.06 2.37
S8 0.43 -1.26 -1.58
C9 0.16 -0.09 -2.93
O10 1.49 -2.19 -2.04
H11 3.10 0.80 -0.01
H12 3.21 -0.72 -0.94
H13 2.73 0.77 -1.74
H14 1.22 1.04 1.24
H15 -1.75 1.47 -0.25
H16 -2.86 0.39 0.60
H17 -1.86 -0.24 -0.70
H18 -1.92 -1.46 2.08
H19 -0.83 -2.01 0.81
H20 -0.18 -1.55 2.39
H21 -0.90 2.11 2.08
H22 -0.24 0.86 3.14
H23 -1.98 0.91 2.81
H24 -0.30 -0.66 -3.74
H25 -0.51 0.70 -2.60
H26 1.11 0.31 -3.25

Angles: C1–C2–C3 123°, C1–C2–S8 114°, C3–C2–S8 122°, C2–C3–C4 131°, C3–C4–C5 112°, C3–C4–C6 110°, C3–C4–C7 108°, C5–C4–C6 110°, C5–C4–C7 108°, C6–C4–C7 109°, C2–S8–C9 96°, C2–S8–O10 107°, C9–S8–O10 106°